Bond strengths of COC(=O)c1cc(C(N)=O)n[nH]1 (calculated, isolated molecules, 298.15 K, ±0.5 kcal/mol)

bond,radicals formed,bond dissociation enthalpy (kcal/mol)
C-H,COC(=O)c1[c]c(C(N)=O)n[nH]1 + [H],123.2
N-H,COC(=O)c1cc(C([NH])=O)n[nH]1 + [H],115.5
C-C,CO[C]=O + NC(=O)c1c[c][nH]n1,115.3
N-H,COC(=O)C1=CC(C(N)=O)=N[N]1 + [H],113.0
C-C,COC(=O)c1c[c]n[nH]1 + N[C]=O,108.7
C-N,COC(=O)c1cc([C]=O)n[nH]1 + [NH2],102.7
C-O,C[O] + NC(=O)c1cc([C]=O)[nH]n1,102.5
C-H,[CH2]OC(=O)c1cc(C(N)=O)n[nH]1 + [H],99.7
C-O,[CH3] + NC(=O)c1cc(C([O])=O)[nH]n1,91.2